# Calculated bond strengths (isolated molecules, 298.15 K, some bonds left out, from a machine-learned potential, ±2 kJ/mol)

## CC(=O)NC1CCCC1Cl

bond: radicals formed, bond dissociation enthalpy (kJ/mol)
C-C: methyl radical ([CH3]) + O=[C]NC1CCCC1Cl, 372
C-N: acetyl radical (C[C]=O) + [NH]C1CCCC1Cl, 406
C-N: CC([NH])=O + ClC1[CH]CCC1, 390
C-Cl: CC(=O)NC1[CH]CCC1 + chlorine atom ([Cl]), 353
C-H: [CH2]C(=O)NC1CCCC1Cl + hydrogen atom ([H]), 413
N-H: CC(=O)[N]C1CCCC1Cl + hydrogen atom ([H]), 454
C-H: CC(=O)N[C]1CCCC1Cl + hydrogen atom ([H]), 377
C-H: CC(=O)NC1[CH]CCC1Cl + hydrogen atom ([H]), 408
C-H: CC(=O)NC1C[CH]CC1Cl + hydrogen atom ([H]), 406
C-H: CC(=O)NC1CC[CH]C1Cl + hydrogen atom ([H]), 402
C-H: CC(=O)NC1CCC[C]1Cl + hydrogen atom ([H]), 403

## NCC(O)C(O)CCF

C-N: amino radical ([NH2]) + [CH2]C(O)C(O)CCF, 371
C-C: [CH2]N + O[CH]C(O)CCF, 343
C-O: NC[CH]C(O)CCF + hydroxyl radical ([OH]), 415
C-C: NC[CH]O + O[CH]CCF, 347
C-O: NCC(O)[CH]CCF + hydroxyl radical ([OH]), 409
C-C: NCC(O)[CH]O + [CH2]CF, 366
C-C: [CH2]C(O)C(O)CN + [CH2]F, 387
C-F: [CH2]CC(O)C(O)CN + fluorine atom ([F]), 473
N-H: [NH]CC(O)C(O)CCF + hydrogen atom ([H]), 419
C-H: N[CH]C(O)C(O)CCF + hydrogen atom ([H]), 392
C-H: NC[C](O)C(O)CCF + hydrogen atom ([H]), 394
O-H: NCC([O])C(O)CCF + hydrogen atom ([H]), 453
C-H: NCC(O)[C](O)CCF + hydrogen atom ([H]), 388
O-H: NCC(O)C([O])CCF + hydrogen atom ([H]), 448
C-H: NCC(O)C(O)[CH]CF + hydrogen atom ([H]), 417
C-H: NCC(O)C(O)C[CH]F + hydrogen atom ([H]), 414

## N#Cc1cccc(CCCN)c1

C-C: [C]#N + NCCCc1c[c]ccc1, 562
C-C: N#Cc1c[c]ccc1 + [CH2]CCN, 439
C-C: [CH2]c1cccc(C#N)c1 + [CH2]CN, 331
C-C: [CH2]Cc1cccc(C#N)c1 + [CH2]N, 350
C-N: [CH2]CCc1cccc(C#N)c1 + amino radical ([NH2]), 363
C-H: N#Cc1[c]ccc(CCCN)c1 + hydrogen atom ([H]), 480
C-H: N#Cc1c[c]cc(CCCN)c1 + hydrogen atom ([H]), 473
C-H: N#Cc1cc[c]c(CCCN)c1 + hydrogen atom ([H]), 472
C-H: N#Cc1cccc([CH]CCN)c1 + hydrogen atom ([H]), 372
C-H: N#Cc1cccc(C[CH]CN)c1 + hydrogen atom ([H]), 416
C-H: N#Cc1cccc(CC[CH]N)c1 + hydrogen atom ([H]), 385
N-H: N#Cc1cccc(CCC[NH])c1 + hydrogen atom ([H]), 417
C-H: N#Cc1[c]c(CCCN)ccc1 + hydrogen atom ([H]), 478

## COC(O)(CCl)N(C)C

C-O: methyl radical ([CH3]) + CN(C)C([O])(O)CCl, 336
C-O: methoxy radical (C[O]) + CN(C)[C](O)CCl, 371
C-C: CO[C](O)N(C)C + [CH2]Cl, 354
C-Cl: [CH2]C(O)(OC)N(C)C + chlorine atom ([Cl]), 356
C-N: CO[C](O)CCl + C[N]C, 335
C-N: C[N]C(O)(CCl)OC + methyl radical ([CH3]), 337
C-H: [CH2]OC(O)(CCl)N(C)C + hydrogen atom ([H]), 409
O-H: COC([O])(CCl)N(C)C + hydrogen atom ([H]), 437
C-H: COC(O)([CH]Cl)N(C)C + hydrogen atom ([H]), 415
C-H: [CH2]N(C)C(O)(CCl)OC + hydrogen atom ([H]), 384

## CC(=O)Nc1cc(C2CC2)on1

C-C: methyl radical ([CH3]) + O=[C]Nc1cc(C2CC2)on1, 374
C-N: acetyl radical (C[C]=O) + [NH]c1cc(C2CC2)on1, 363
C-N: CC([NH])=O + [c]1cc(C2CC2)on1, 481
C-C: CC(=O)Nc1c[c]on1 + [CH]1CC1, 507
C-H: [CH2]C(=O)Nc1cc(C2CC2)on1 + hydrogen atom ([H]), 407
N-H: CC(=O)[N]c1cc(C2CC2)on1 + hydrogen atom ([H]), 427
C-H: CC(=O)Nc1[c]c(C2CC2)on1 + hydrogen atom ([H]), 510
C-H: CC(=O)Nc1cc([C]2CC2)on1 + hydrogen atom ([H]), 412
C-H: CC(=O)Nc1cc(C2[CH]C2)on1 + hydrogen atom ([H]), 455

## C#Cc1cccc(OCC(F)(F)F)c1

C-C: [C]#C + FC(F)(F)COc1c[c]ccc1, 584
C-O: C#Cc1c[c]ccc1 + [O]CC(F)(F)F, 426
C-O: C#Cc1cccc([O])c1 + [CH2]C(F)(F)F, 278
C-C: C#Cc1cccc(O[CH2])c1 + F[C](F)F, 397
C-F: C#Cc1cccc(OC[C](F)F)c1 + fluorine atom ([F]), 532
C-H: [C]#Cc1cccc(OCC(F)(F)F)c1 + hydrogen atom ([H]), 548
C-H: C#Cc1[c]ccc(OCC(F)(F)F)c1 + hydrogen atom ([H]), 481
C-H: C#Cc1c[c]cc(OCC(F)(F)F)c1 + hydrogen atom ([H]), 474
C-H: C#Cc1cc[c]c(OCC(F)(F)F)c1 + hydrogen atom ([H]), 474
C-H: C#Cc1cccc(O[CH]C(F)(F)F)c1 + hydrogen atom ([H]), 408
C-H: C#Cc1[c]c(OCC(F)(F)F)ccc1 + hydrogen atom ([H]), 477

## CN(C)c1cocc1C(=O)O

C-N: methyl radical ([CH3]) + C[N]c1cocc1C(=O)O, 276
C-N: C[N]C + O=C(O)c1[c]coc1, 421
C-C: CN(C)c1[c]coc1 + O=[C]O, 471
C-O: CN(C)c1cocc1[C]=O + hydroxyl radical ([OH]), 452
C-H: [CH2]N(C)c1cocc1C(=O)O + hydrogen atom ([H]), 393
C-H: CN(C)c1[c]occ1C(=O)O + hydrogen atom ([H]), 491
C-H: CN(C)c1co[c]c1C(=O)O + hydrogen atom ([H]), 502
O-H: CN(C)c1cocc1C([O])=O + hydrogen atom ([H]), 459

## CC(C)COC(=O)C(O)CO

C-C: methyl radical ([CH3]) + C[CH]COC(=O)C(O)CO, 374
C-C: isopropyl radical (C[CH]C) + [CH2]OC(=O)C(O)CO, 375
C-O: [CH2]C(C)C + [O]C(=O)C(O)CO, 394
C-O: CC(C)C[O] + O=[C]C(O)CO, 430
C-C: CC(C)CO[C]=O + O[CH]CO, 378
C-O: CC(C)COC(=O)[CH]CO + hydroxyl radical ([OH]), 386
C-C: CC(C)COC(=O)[CH]O + [CH2]O, 314
C-O: [CH2]C(O)C(=O)OCC(C)C + hydroxyl radical ([OH]), 407
C-H: [CH2]C(C)COC(=O)C(O)CO + hydrogen atom ([H]), 427
C-H: C[C](C)COC(=O)C(O)CO + hydrogen atom ([H]), 407
C-H: CC(C)[CH]OC(=O)C(O)CO + hydrogen atom ([H]), 415
C-H: CC(C)COC(=O)[C](O)CO + hydrogen atom ([H]), 361
O-H: CC(C)COC(=O)C([O])CO + hydrogen atom ([H]), 465
C-H: CC(C)COC(=O)C(O)[CH]O + hydrogen atom ([H]), 401
O-H: CC(C)COC(=O)C(O)C[O] + hydrogen atom ([H]), 452